Distorted molecules: computed positions (Å) and forces (kcal/mol/Å, ±0.2); atoms in the order of the SMILES, hydrogens last

COC(=O)COCOCCN

Energy above the relaxed shape: 21.8 kcal/mol

atom x y z Fx Fy Fz
C1 2.369 -1.304 -2.153 44.9 -14.1 -22.1
O2 1.948 0.057 -1.992 4.5 -5.7 9.0
C3 0.665 0.161 -1.663 -38.9 -27.8 -2.0
O4 -0.079 -0.806 -1.562 20.1 30.5 0.9
C5 0.237 1.609 -1.583 29.9 34.1 -31.2
O6 -0.991 1.907 -1.071 -38.5 -17.4 30.8
C7 -1.016 2.018 0.329 116.0 -16.7 19.3
O8 -0.512 0.844 1.088 -56.6 8.7 -36.8
C9 -1.580 -0.215 1.110 42.7 -8.1 -24.5
C10 -0.935 -1.431 1.826 -38.7 52.1 -33.7
N11 -0.624 -0.987 3.161 -5.2 -27.5 12.1
H12 3.488 -1.234 -2.402 -38.0 -0.9 11.8
H13 2.243 -1.934 -1.237 -4.5 17.3 -20.3
H14 1.880 -1.741 -3.056 3.2 4.1 23.0
H15 0.204 2.045 -2.612 4.9 -18.4 9.6
H16 1.002 2.230 -1.097 4.1 -10.3 4.2
H17 -1.952 2.301 0.642 -52.5 9.1 11.0
H18 -0.223 2.783 0.640 -26.2 -15.8 -9.7
H19 -2.429 0.203 1.632 -6.0 -2.3 3.9
H20 -1.801 -0.533 0.059 -0.2 14.4 19.4
H21 -0.099 -1.678 1.170 4.6 -10.3 4.5
H22 -1.730 -2.222 1.781 22.3 10.0 11.0
H23 0.030 -0.205 3.237 -3.7 -17.0 -9.3
H24 -0.302 -1.834 3.604 11.9 12.2 19.3

CN(C)/C=C/C=C/C=C/O

Energy above the relaxed shape: 18.3 kcal/mol

atom x y z Fx Fy Fz
C1 2.140 2.124 1.188 0.3 0.3 -0.4
N2 1.889 2.007 -0.230 0.8 0.5 0.7
C3 1.859 3.273 -0.934 0.4 -0.7 -0.2
C4 0.939 1.084 -0.621 -0.8 0.0 -1.3
C5 0.330 0.161 0.152 0.2 -0.3 0.3
C6 -0.577 -0.819 -0.396 -0.7 -0.3 0.0
C7 -1.204 -1.767 0.329 0.5 0.1 1.2
C8 -2.120 -2.738 -0.227 -6.4 -5.7 -7.9
C9 -2.731 -3.672 0.514 30.9 23.6 52.3
O10 -3.580 -4.636 0.247 -39.7 -6.3 -158.9
H11 2.431 1.157 1.593 0.0 -0.3 0.0
H12 1.259 2.480 1.737 -0.4 0.0 0.2
H13 2.957 2.824 1.345 0.0 0.0 0.0
H14 2.799 3.799 -0.776 0.2 0.1 0.1
H15 1.038 3.917 -0.599 -0.5 0.4 0.2
H16 1.742 3.091 -2.000 -0.1 0.0 0.0
H17 0.714 1.118 -1.682 0.1 -0.2 0.6
H18 0.520 0.120 1.217 0.1 0.1 0.1
H19 -0.764 -0.772 -1.465 0.1 0.0 -0.3
H20 -1.020 -1.819 1.397 -0.2 -0.1 -0.3
H21 -2.312 -2.698 -1.295 -0.5 -0.1 -1.4
H22 -2.575 -3.761 1.580 12.4 13.7 6.3
H23 -3.712 -4.497 -0.889 3.3 -24.8 108.8